**Enthalpies of isomers (calculated, gas phase, 298.15 K, ±0.3 kcal/mol)**

**C11H16N2S2**

| isomer | relative enthalpy (kcal/mol) |
| --- | --- |
| CS[C@@H]1CCC[C@@H](SC)c2cnncc21 | 0.0 |
| CS[C@H]1CCC[C@@H](SC)c2cnncc21 | 1.7 |

**C17H19N5O2**

| isomer | relative enthalpy (kcal/mol) |
| --- | --- |
| CC(C)(C)c1nc([C@@H](O)c2ccncc2)cc2[nH]nc(/C=N\O)c12 | 0.0 |
| CC(C)(C)c1nc([C@@H](O)c2ccncc2)cc2[nH]nc(/C=N/O)c12 | 0.1 |

**C12H19BrO3**

| isomer | relative enthalpy (kcal/mol) |
| --- | --- |
| C=CCC[C@@](Br)(C=C)O[C@]1(O)C[C@@H](OC)C1 | 0.0 |
| C=CCC[C@@](Br)(C=C)O[C@]1(O)C[C@H](OC)C1 | 0.0 |

**C3H6BNO3**

| isomer | relative enthalpy (kcal/mol) |
| --- | --- |
| N#CCCOB(O)O | 0.0 |
| O=C1NC[C@@H]1B(O)O | 23.0 |
| O=C1C[C@@H](B(O)O)N1 | 26.9 |
| OB(O)C1=NCCO1 | 28.4 |
| N#CCOCB(O)O | 40.3 |

**C7H13BO2**

| isomer | relative enthalpy (kcal/mol) |
| --- | --- |
| OB(O)[C@H]1[C@@H]2CCCC[C@@H]21 | 0.0 |
| OB(O)[C@@H]1[C@@H]2CCCC[C@@H]21 | 3.0 |
| OB(O)C1[C@@H]2CCCC[C@@H]12 | 28.2 |

**C6H10N3O3PS2**

| isomer | relative enthalpy (kcal/mol) |
| --- | --- |
| NS(=O)(=O)C[P@@](C/C=N\O)c1nccs1 | 0.0 |
| NS(=O)(=O)C[P@@](C/C=N/O)c1nccs1 | 1.6 |